Calculated bonds broken and formed (gas phase, 298.15 K, bond dissociation enthalpies in kcal/mol, machine-learned potential, ±0.6 kcal/mol)

CC(C)CNc1cccc(N(C)C)c1 + S (hydrogen sulfide) -> CN(C)c1cccc(NCS)c1 + CCC (propane): ΔH 4.5 kcal/mol
  broken: C-C in CC(C)CNc1cccc(N(C)C)c1 79.2, S-H in S (hydrogen sulfide) 90.9
  formed: C-S in CN(C)c1cccc(NCS)c1 67.2, C-H in CCC (propane) 98.4

CC(C)CNc1cccc([N+](=O)[O-])c1 + BrBr (bromine) -> CBr (bromomethane) + CC(Br)CNc1cccc([N+](=O)[O-])c1: ΔH -7.5 kcal/mol
  broken: C-C in CC(C)CNc1cccc([N+](=O)[O-])c1 89.0, Br-Br in BrBr (bromine) 46.0
  formed: C-Br in CBr (bromomethane) 70.2, C-Br in CC(Br)CNc1cccc([N+](=O)[O-])c1 72.3

CC(C)c1cccc(NCC(C)(C)C)c1 + F (hydrogen fluoride) -> CC(C)(C)F + CNc1cccc(C(C)C)c1: ΔH 6.0 kcal/mol
  broken: C-C in CC(C)c1cccc(NCC(C)(C)C)c1 77.9, F-H in F (hydrogen fluoride) 136.3
  formed: C-F in CC(C)(C)F 116.8, C-H in CNc1cccc(C(C)C)c1 91.4

CC(C)c1cccc(NCCl)c1 + O (water) -> CC(C)O (2-propanol) + ClCNc1ccccc1: ΔH 11.6 kcal/mol
  broken: C-C in CC(C)c1cccc(NCCl)c1 101.1, O-H in O (water) 118.6
  formed: C-O in CC(C)O (2-propanol) 95.4, C-H in ClCNc1ccccc1 112.7

CC(C)c1cccc(NCO)c1 + ClCl (chlorine) -> Cl (hydrogen chloride) + CC(C)c1ccc(Cl)c(NCO)c1: ΔH -30.7 kcal/mol
  broken: H-C in CC(C)c1cccc(NCO)c1 112.2, Cl-Cl in ClCl (chlorine) 57.8
  formed: H-Cl in Cl (hydrogen chloride) 103.0, C-Cl in CC(C)c1ccc(Cl)c(NCO)c1 97.7